Molecules relaxed and distorted, calculated positions (Å). Atoms in the order of the SMILES, hydrogens last

CC#CCOCOCC(C)=O:

8.4 kcal/mol higher:
atom x y z
C1 1.236 -3.985 1.984
C2 0.306 -2.948 1.547
C3 -0.467 -2.094 1.189
C4 -1.397 -1.052 0.748
O5 -1.422 -0.892 -0.666
C6 -0.209 -0.439 -1.190
O7 0.111 0.863 -0.785
C8 -0.801 1.828 -1.271
C9 -0.299 3.228 -0.973
C10 1.117 3.387 -0.503
O11 -1.047 4.164 -1.146
H12 2.021 -4.128 1.245
H13 1.703 -3.708 2.927
H14 0.781 -4.819 2.105
H15 -2.415 -1.314 1.027
H16 -1.141 -0.104 1.227
H17 -0.328 -0.488 -2.274
H18 0.621 -1.062 -0.856
H19 -1.790 1.712 -0.828
H20 -0.910 1.739 -2.359
H21 1.259 2.846 0.432
H22 1.799 2.939 -1.225
H23 1.335 4.442 -0.372

Relaxed:
atom x y z
C1 1.236 -3.985 1.984
C2 0.306 -2.948 1.547
C3 -0.467 -2.094 1.189
C4 -1.397 -1.052 0.748
O5 -1.422 -0.892 -0.666
C6 -0.209 -0.439 -1.190
O7 0.111 0.863 -0.785
C8 -0.801 1.828 -1.271
C9 -0.299 3.228 -0.973
C10 1.117 3.387 -0.503
O11 -1.047 4.164 -1.146
H12 2.021 -4.128 1.245
H13 1.703 -3.708 2.927
H14 0.719 -4.933 2.122
H15 -2.415 -1.314 1.027
H16 -1.141 -0.104 1.227
H17 -0.328 -0.488 -2.274
H18 0.621 -1.062 -0.856
H19 -1.790 1.712 -0.828
H20 -0.910 1.739 -2.359
H21 1.259 2.846 0.432
H22 1.799 2.939 -1.225
H23 1.335 4.442 -0.372

c1ccc(C2CCC2)nc1:

19.2 kcal/mol higher:
atom x y z
C1 3.078 -0.838 -0.402
C2 2.740 -0.635 0.903
C3 1.458 -0.296 1.232
C4 0.535 -0.091 0.202
C5 -0.875 0.265 0.507
C6 -1.994 -0.583 -0.131
C7 -2.829 0.755 -0.207
C8 -1.458 1.494 -0.164
N9 0.763 -0.259 -1.095
C10 2.048 -0.567 -1.407
H11 4.065 -1.032 -0.736
H12 3.456 -0.835 1.636
H13 1.110 -0.245 2.211
H14 -0.987 0.308 1.614
H15 -2.434 -1.380 0.586
H16 -1.689 -0.971 -1.003
H17 -3.461 0.929 -1.152
H18 -3.522 0.881 0.671
H19 -1.463 2.482 0.388
H20 -0.940 1.658 -1.112
H21 2.303 -0.728 -2.422

Relaxed:
atom x y z
C1 3.090 -0.813 -0.456
C2 2.767 -0.692 0.888
C3 1.467 -0.345 1.227
C4 0.528 -0.129 0.219
C5 -0.883 0.245 0.538
C6 -2.033 -0.583 -0.088
C7 -2.837 0.727 -0.233
C8 -1.498 1.490 -0.150
N9 0.840 -0.247 -1.079
C10 2.092 -0.581 -1.394
H11 4.086 -1.080 -0.775
H12 3.510 -0.863 1.654
H13 1.172 -0.239 2.262
H14 -1.013 0.310 1.619
H15 -2.455 -1.390 0.506
H16 -1.721 -0.959 -1.061
H17 -3.443 0.858 -1.125
H18 -3.452 0.912 0.647
H19 -1.465 2.433 0.390
H20 -1.056 1.611 -1.138
H21 2.307 -0.666 -2.452

CN(C)c1ccc(-c2ccc(Cl)cc2)s1:

Relaxed:
atom x y z
C1 -1.271 -3.903 -1.274
N2 -0.489 -3.204 -0.275
C3 0.818 -3.783 -0.029
C4 -0.549 -1.824 -0.358
C5 -1.433 -1.047 -1.067
C6 -1.245 0.342 -0.833
C7 -0.223 0.629 0.029
C8 0.259 1.934 0.474
C9 -0.590 3.047 0.445
C10 -0.147 4.299 0.843
C11 1.160 4.448 1.292
Cl12 1.719 6.009 1.790
C13 2.020 3.361 1.347
C14 1.567 2.114 0.935
S15 0.530 -0.835 0.576
H16 -0.916 -3.704 -2.294
H17 -1.211 -4.970 -1.080
H18 -2.313 -3.600 -1.205
H19 1.507 -3.633 -0.869
H20 0.701 -4.850 0.148
H21 1.258 -3.343 0.863
H22 -2.180 -1.444 -1.733
H23 -1.831 1.107 -1.320
H24 -1.615 2.927 0.124
H25 -0.808 5.153 0.817
H26 3.033 3.493 1.698
H27 2.249 1.275 0.956

149.5 kcal/mol higher:
atom x y z
C1 -1.330 -3.984 -1.255
N2 -0.513 -3.337 -0.322
C3 0.873 -3.808 0.053
C4 -0.594 -1.763 -0.424
C5 -1.380 -1.060 -1.167
C6 -1.174 0.511 -0.856
C7 -0.307 0.729 0.067
C8 0.199 1.937 0.568
C9 -0.591 3.083 0.365
C10 -0.095 4.323 0.820
C11 1.265 4.395 1.482
Cl12 1.806 6.122 1.777
C13 2.051 3.244 1.309
C14 1.545 2.043 0.792
S15 0.470 -0.849 0.568
H16 -0.843 -3.722 -2.311
H17 -1.193 -5.039 -1.066
H18 -2.343 -3.681 -1.176
H19 1.466 -3.632 -0.856
H20 0.619 -4.869 0.264
H21 1.218 -3.457 0.845
H22 -2.033 -1.300 -1.799
H23 -1.713 1.021 -1.225
H24 -1.564 2.797 0.197
H25 -0.741 5.214 0.886
H26 3.124 3.404 1.579
H27 2.349 1.274 1.042

O=C[C@H](CS)OC(F)(F)F:

141.1 kcal/mol higher:
atom x y z
O1 -0.243 -0.675 2.654
C2 -0.117 0.004 1.758
C3 -0.148 -0.363 0.284
C4 0.997 -1.217 0.219
S5 1.060 -2.082 -1.430
O6 0.186 0.884 -0.544
C7 -1.207 1.390 -0.927
F8 -0.521 2.615 -1.597
F9 -1.729 1.819 0.254
F10 -1.608 0.790 -1.760
H11 0.031 1.239 1.956
H12 -0.974 -0.695 -0.012
H13 2.088 -0.777 0.283
H14 0.967 -2.134 0.794
H15 1.278 -0.723 -2.346

Relaxed:
atom x y z
O1 -0.303 -0.723 2.693
C2 -0.124 0.093 1.828
C3 -0.082 -0.302 0.358
C4 1.063 -1.265 0.107
S5 1.060 -1.970 -1.554
O6 0.149 0.865 -0.445
C7 -0.959 1.483 -0.889
F8 -0.597 2.593 -1.499
F9 -1.794 1.795 0.110
F10 -1.649 0.733 -1.747
H11 0.038 1.161 2.045
H12 -1.027 -0.771 0.084
H13 2.013 -0.774 0.310
H14 0.956 -2.100 0.797
H15 1.258 -0.816 -2.200